**Computed proton affinities (gas phase, 298.15 K, machine-learned potential, ±1.8 kJ/mol)**

**CC(C)CCOO**

| ion formed | atom | proton affinity (kJ/mol) |
| --- | --- | --- |
| CC(C)CC[OH+]O | O | 773 |
| CC(C)CCO[OH2+] | O | 732 |

**C=CCCCC(=O)O**

| ion formed | atom | proton affinity (kJ/mol) |
| --- | --- | --- |
| C=CCCCC(O)=[OH+] | O | 824 |

**CNCC(C)=O**

| ion formed | atom | proton affinity (kJ/mol) |
| --- | --- | --- |
| C[NH2+]CC(C)=O | N | 939 |